Deprotonation enthalpies (calculated, gas phase, 298.15 K, machine-learned potential, ±0.5 kcal/mol)

CCCC(O)CN

| ion formed | atom | deprotonation enthalpy (kcal/mol) |
| --- | --- | --- |
| CCCC([O-])CN | O | 371.4 |
| CCCC(O)C[NH-] | N | 382.7 |

O=C(O)CCC(=O)F

| ion formed | atom | deprotonation enthalpy (kcal/mol) |
| --- | --- | --- |
| O=C([O-])CCC(=O)F | O | 337.6 |
| O=C(F)[CH-]CC(=O)O | C | 341.2 |
| O=C(O)[CH-]CC(=O)F | C | 358.8 |

CCC1C(=O)OCC1F

| ion formed | atom | deprotonation enthalpy (kcal/mol) |
| --- | --- | --- |
| CC[C-]1C(=O)OCC1F | C | 353.1 |